## Conformers (calculated, gas phase, atoms numbered as in the SMILES, hydrogens last, machine-learned potential, ±0.004 eV)

### FC(F)(F)OC[SiH2]C1CCC1

conformer: shape | relative energy (eV)
1: F1-C2-O5-C6 -61°; C2-O5-C6-Si7 178°; O5-C6-Si7-C8 -67°; C6-Si7-C8-C9 52° | 0.000
2: F1-C2-O5-C6 61°; C2-O5-C6-Si7 -179°; O5-C6-Si7-C8 59°; C6-Si7-C8-C9 165° | 0.005
3: F1-C2-O5-C6 179°; C2-O5-C6-Si7 177°; O5-C6-Si7-C8 -59°; C6-Si7-C8-C9 65° | 0.007
4: F1-C2-O5-C6 -60°; C2-O5-C6-Si7 -177°; O5-C6-Si7-C8 56°; C6-Si7-C8-C9 -69° | 0.007
5: F1-C2-O5-C6 -180°; C2-O5-C6-Si7 -180°; O5-C6-Si7-C8 -180°; C6-Si7-C8-C9 50° | 0.037

### C=NCc1ccc(C)cc1

1: C1-N2-C3-C4 -122°; N2-C3-C4-C5 -50° | 0.000
2: C1-N2-C3-C4 125°; N2-C3-C4-C5 -172° | 0.011